Enthalpies of isomers (computed, isolated molecules, 298.15 K, machine-learned potential, ±0.015 eV)

**C10H17NO3S**

isomer                                              ΔH relative to the lowest isomer listed (eV)
CC[C@@H]1C[C@@](/C=N\O)(S(C)(=O)=O)[C@H]2C[C@@H]12  0.163
CC[C@@H]1C[C@@](/C=N/O)(S(C)(=O)=O)[C@@H]2C[C@H]12  0.000

**C8H12N2**

isomer               ΔH relative to the lowest isomer listed (eV)
C#CCC[C@@H](CN)CC#N  1.845
CC(C)(C)CC(C#N)C#N   0.412
C[C@@H](CN)c1ccncc1  0.000